Reaction energies, calculated (isolated molecules, 298.15 K, machine-learned potential, ±0.7 kcal/mol)

reaction: heat of reaction (kcal/mol) | ΔG (kcal/mol)
CC + CSCC(=O)NCCC=O → CSCC(=O)NCCC(C)=O + C: -11.4 | -11.0
CSCC(=O)NC(Cl)CC(C)=O + Cl → CSCC(=O)NCCC(C)=O + ClCl: 29.0 | 28.0
CC1(Cl)CCC(N)(CN)C1 + Cl → CC1CCC(N)(CN)C1 + ClCl: 34.3 | 33.2
CC1CCC(N)(CN)C1Cl + Cl → CC1CCC(N)(CN)C1 + ClCl: 32.8 | 31.8